Electron affinities of radicals (computed, isolated molecules, 298.15 K, machine-learned potential, ±2 kJ/mol)

| radical | anion | electron affinity (kJ/mol) |
| --- | --- | --- |
| [S]N1CCC(C2CC2)C1 | [S-]N1CCC(C2CC2)C1 | 121 |
| [NH]C1CNC(=O)C1 | [NH-]C1CNC(=O)C1 | 131 |
| CC(=O)OCCCCO[O] | CC(=O)OCCCCO[O-] | 143 |
| NC1[CH]C(=O)NC1 | NC1[CH-]C(=O)NC1 | 162 |
| [CH2]C(=O)OCCCCOO | [CH2-]C(=O)OCCCCOO | 224 |
| [O]Cc1ccc(COC2CCCCCSC2)c(F)c1 | [O-]Cc1ccc(COC2CCCCCSC2)c(F)c1 | 227 |
| Cc1cnccc1C[O] | Cc1cnccc1C[O-] | 233 |
| c1nncc2c1C[N]2 | c1nncc2c1C[N-]2 | 238 |
| COC(=O)[CH]C#CC[N+](=O)[O-] | COC(=O)[CH-]C#CC[N+](=O)[O-] | 240 |
| NC1C[N]C(=O)C1 | NC1C[N-]C(=O)C1 | 259 |
| O=C([CH]CO)CC(O)c1ccc(F)cc1 | O=C([CH-]CO)CC(O)c1ccc(F)cc1 | 275 |
| [O]CCC(=O)CC(O)c1ccc(F)cc1 | O=C(CC[O-])CC(O)c1ccc(F)cc1 | 276 |
| O=C([CH]C(O)c1ccc(F)cc1)CCO | O=C([CH-]C(O)c1ccc(F)cc1)CCO | 280 |
| [NH]C(=O)c1ncc(-c2ccccc2)cn1 | [NH-]C(=O)c1ncc(-c2ccccc2)cn1 | 296 |
| O=C(O)[CH]C(=O)C=COc1ccccc1 | O=C(O)[CH-]C(=O)C=COc1ccccc1 | 325 |
| [O]C(CC(=O)CCO)c1ccc(F)cc1 | O=C(CCO)CC([O-])c1ccc(F)cc1 | 327 |
| [O]C(=O)CC(=O)C=COc1ccccc1 | O=C([O-])CC(=O)C=COc1ccccc1 | 367 |
| CNC(C)(COc1ccc(F)cn1)[N]S(=O)(=O)c1nnno1 | CNC(C)(COc1ccc(F)cn1)[N-]S(=O)(=O)c1nnno1 | 406 |